Distorted molecules: calculated positions (Å), relaxed positions (Å), forces (eV/Å, ±0.009) and work on the way back, half of force times distance (eV); atoms in the order of the SMILES, hydrogens last

CCC(O)(O)CC#N:

atom x y z x0 y0 z0 Fx Fy Fz work
C1 1.92 -0.32 -1.11 1.92 -0.32 -1.11 -2.22 0.49 0.57 0.00
C2 1.12 0.29 0.06 1.15 0.30 0.04 1.06 1.37 -0.94 0.03
C3 -0.36 -0.01 0.05 -0.33 -0.04 0.03 0.77 -0.91 -1.75 0.04
O4 -0.98 0.38 -1.16 -0.97 0.39 -1.15 0.23 -0.15 -0.40 0.00
O5 -0.44 -1.39 0.17 -0.43 -1.43 0.17 0.11 -0.70 0.32 0.01
C6 -1.03 0.69 1.16 -1.05 0.70 1.17 -1.16 1.92 1.17 0.03
C7 -2.43 0.24 1.31 -2.43 0.22 1.29 0.73 0.21 -0.29 0.00
N8 -3.48 -0.22 1.37 -3.49 -0.22 1.37 -0.44 -0.12 0.11 0.00
H9 2.92 -0.10 -1.04 2.98 -0.07 -1.04 2.20 0.76 0.31 0.08
H10 1.58 0.04 -2.07 1.57 0.04 -2.07 -0.24 0.13 -0.35 0.00
H11 1.86 -1.37 -1.08 1.83 -1.41 -1.10 -0.29 -1.41 -0.10 0.03
H12 1.55 -0.07 0.99 1.56 -0.05 0.99 0.00 0.08 0.25 0.00
H13 1.26 1.41 0.00 1.25 1.38 0.02 -0.24 -1.11 0.31 0.02
H14 -0.62 -0.20 -1.88 -0.61 -0.12 -1.87 -0.30 0.59 0.92 0.03
H15 -1.36 -1.66 0.21 -1.37 -1.66 0.18 -0.18 0.06 -0.01 0.00
H16 -1.02 1.81 0.98 -1.05 1.77 0.96 0.01 -1.35 0.30 0.02
H17 -0.52 0.48 2.12 -0.53 0.51 2.10 -0.04 0.16 -0.42 0.01

Sum of the work: 0.31 eV. Energy above the relaxed shape: 0.28 eV

COCC[C@H](F)c1ccc(C)cc1:

atom x y z x0 y0 z0 Fx Fy Fz work
C1 1.03 1.75 -2.92 1.20 1.77 -2.96 15.98 4.53 -7.40 1.55
O2 -0.05 1.46 -2.63 -0.10 1.49 -2.50 -15.00 -1.66 6.13 0.75
C3 -0.35 2.07 -1.21 -0.33 2.07 -1.23 -1.21 0.37 -3.96 0.03
C4 -1.69 1.68 -0.85 -1.72 1.69 -0.77 -3.21 0.80 3.03 0.17
C5 -2.11 0.17 -0.69 -1.94 0.19 -0.73 8.91 4.21 2.83 0.74
F6 -3.27 0.26 -0.27 -3.25 -0.02 -0.29 -6.94 -1.10 2.51 0.06
C7 -1.01 -0.47 0.23 -0.99 -0.52 0.19 2.47 -2.05 -4.18 0.16
C8 0.24 -1.14 -0.44 0.16 -1.12 -0.32 -3.59 0.50 7.22 0.58
C9 1.04 -1.84 0.51 1.08 -1.72 0.53 -0.07 3.08 -3.43 0.15
C10 0.89 -1.62 1.82 0.87 -1.74 1.91 0.77 -2.54 6.12 0.42
C11 1.85 -2.42 2.81 1.85 -2.42 2.83 -0.24 -1.73 -1.52 -0.02
C12 -0.23 -1.06 2.46 -0.28 -1.14 2.41 2.31 -0.59 -5.74 0.11
C13 -1.12 -0.56 1.57 -1.20 -0.54 1.57 -1.72 1.77 0.04 0.09
H14 1.50 1.26 -3.88 1.30 1.30 -3.94 -1.64 0.65 0.32 0.17
H15 1.75 1.26 -2.34 1.95 1.35 -2.29 2.21 0.06 2.25 0.28
H16 1.41 2.95 -3.16 1.37 2.85 -3.06 -1.18 -2.49 1.04 0.20
H17 -0.23 3.15 -1.32 -0.23 3.16 -1.29 -0.05 -0.04 -0.25 0.00
H18 0.33 1.75 -0.52 0.42 1.70 -0.52 2.31 -1.33 1.38 0.14
H19 -2.52 2.19 -1.38 -2.46 2.13 -1.44 0.84 -0.38 -0.23 0.04
H20 -1.91 2.12 0.28 -1.89 2.09 0.23 0.83 -0.97 -2.46 0.08
H21 -1.90 -0.31 -1.50 -1.87 -0.23 -1.73 -0.26 -2.75 -5.33 0.50
H22 0.43 -1.37 -1.39 0.34 -1.11 -1.39 0.20 -0.07 -4.12 -0.02
H23 2.00 -2.16 0.18 1.97 -2.18 0.12 0.31 -0.94 -0.26 0.01
H24 2.96 -2.32 2.52 2.86 -2.39 2.42 -1.63 -0.38 0.30 0.08
H25 1.51 -3.66 2.80 1.58 -3.47 2.97 1.12 3.60 0.15 0.39
H26 1.74 -2.00 3.81 1.86 -1.95 3.81 -0.01 -0.38 0.07 -0.01
H27 -0.56 -1.14 3.38 -0.46 -1.15 3.48 -0.47 -0.36 4.70 0.21
H28 -1.98 -0.05 1.91 -2.09 -0.08 1.97 -1.04 0.18 0.76 0.08

Sum of the work: 6.95 eV. Energy above the relaxed shape: 6.88 eV

O=C(O)N(Oc1ccccc1)B(O)O:

atom x y z x0 y0 z0 Fx Fy Fz work
O1 -1.40 -1.53 3.12 -1.35 -1.52 3.05 3.04 0.67 -6.18 0.30
C2 -0.97 -1.62 1.85 -1.00 -1.64 1.89 -4.02 -3.41 5.67 0.21
O3 -1.64 -2.69 1.12 -1.65 -2.40 1.02 4.48 5.58 -2.22 0.90
N4 0.12 -0.94 1.28 0.12 -0.99 1.40 -2.97 0.11 5.81 0.35
O5 0.49 -1.18 0.08 0.43 -1.26 0.07 1.44 -2.79 -3.15 0.08
C6 0.16 -0.24 -0.81 0.12 -0.21 -0.80 -3.68 4.00 -1.52 0.13
C7 -0.88 0.85 -0.50 -0.77 0.81 -0.48 4.21 -8.16 5.45 0.45
C8 -0.99 1.68 -1.42 -1.04 1.78 -1.45 -1.94 6.41 -5.63 0.45
C9 -0.33 1.66 -2.72 -0.44 1.72 -2.70 -0.99 2.47 -2.19 0.11
C10 0.56 0.69 -3.19 0.44 0.68 -2.99 -5.82 -0.20 10.25 1.38
C11 0.60 -0.32 -2.09 0.73 -0.29 -2.04 3.35 -0.76 -1.08 0.18
B12 0.98 -0.26 2.21 1.08 -0.23 2.21 4.64 1.95 -1.21 0.26
O13 0.79 0.08 3.49 0.86 -0.04 3.52 -2.56 -2.25 1.19 0.06
O14 2.25 0.13 1.60 2.16 0.25 1.55 -6.73 -5.46 -3.74 0.07
H15 -1.16 -2.31 0.24 -1.16 -2.38 0.18 -2.05 -2.55 1.48 0.04
H16 -1.28 0.86 0.52 -1.23 0.86 0.49 -0.18 0.38 -0.64 0.01
H17 -1.70 2.51 -1.14 -1.72 2.58 -1.21 0.89 -0.56 -1.15 0.01
H18 -0.69 2.55 -3.39 -0.66 2.47 -3.44 1.05 -1.71 1.15 0.06
H19 1.07 0.57 -3.99 0.91 0.63 -3.96 3.05 -0.43 -5.41 -0.34
H20 1.39 -1.11 -2.16 1.42 -1.09 -2.24 -0.59 0.24 -0.43 0.01
H21 0.02 -0.53 3.86 0.03 -0.47 3.79 1.52 1.80 -1.03 0.10
H22 2.69 0.67 2.10 2.73 0.74 2.13 3.85 4.66 4.60 0.31

Sum of the work: 5.11 eV. Energy above the relaxed shape: 5.21 eV

O=C[C@H](/C=C/CF)C1CCC1:

atom x y z x0 y0 z0 Fx Fy Fz work
O1 1.50 -2.45 1.40 1.50 -2.45 1.40 0.04 -0.02 -0.02 0.00
C2 1.34 -1.30 1.74 1.34 -1.30 1.74 -0.17 -0.06 0.06 0.00
C3 0.30 -0.36 1.16 0.30 -0.36 1.16 0.84 0.59 0.58 0.00
C4 -0.66 -1.08 0.27 -0.66 -1.08 0.27 0.24 0.28 -0.21 0.00
C5 -1.98 -0.89 0.29 -1.98 -0.89 0.29 -0.01 0.02 0.02 0.00
C6 -2.92 -1.62 -0.60 -2.92 -1.62 -0.60 -0.01 -0.04 0.03 0.00
F7 -3.63 -0.72 -1.38 -3.63 -0.72 -1.38 0.01 0.01 0.00 0.00
C8 1.15 0.82 0.55 1.06 0.77 0.46 -6.23 -3.48 -6.27 0.65
C9 1.76 0.53 -0.90 1.76 0.53 -0.90 0.58 0.57 0.92 0.00
C10 1.39 1.98 -1.28 1.39 1.98 -1.28 -0.10 -0.14 0.05 0.00
C11 0.28 1.92 -0.20 0.28 1.92 -0.20 0.93 0.18 0.76 0.00
H12 2.00 -0.84 2.50 2.00 -0.84 2.50 0.00 0.00 -0.01 0.00
H13 -0.23 0.08 2.01 -0.23 0.08 2.01 -0.04 -0.08 0.03 0.00
H14 -0.24 -1.79 -0.43 -0.24 -1.79 -0.43 0.00 0.01 0.02 0.00
H15 -2.42 -0.19 0.99 -2.42 -0.19 0.99 0.00 0.02 -0.01 0.00
H16 -2.38 -2.29 -1.27 -2.38 -2.29 -1.27 0.00 0.00 0.00 0.00
H17 -3.65 -2.20 -0.03 -3.65 -2.20 -0.03 0.01 0.01 -0.01 0.00
H18 1.79 1.19 1.17 1.79 1.19 1.17 3.97 2.28 3.87 0.00
H19 1.20 -0.19 -1.50 1.20 -0.19 -1.50 -0.15 -0.04 0.36 0.00
H20 2.81 0.24 -0.89 2.81 0.24 -0.89 0.07 0.02 -0.23 0.00
H21 2.18 2.67 -1.00 2.18 2.67 -1.00 0.00 0.00 -0.01 0.00
H22 1.08 2.17 -2.30 1.08 2.17 -2.30 -0.01 0.01 -0.02 0.00
H23 0.09 2.82 0.39 0.09 2.82 0.39 -0.07 0.17 -0.16 0.00
H24 -0.65 1.56 -0.62 -0.65 1.56 -0.62 0.11 -0.29 0.24 0.00

Sum of the work: 0.65 eV. Energy above the relaxed shape: 0.57 eV